Calculated positions (Å), relaxed positions (Å), forces (eV/Å, ±0.009) and work on the way back, half of force times distance (eV), distorted molecules. Atoms in the order of the SMILES, hydrogens last

# O=C(O)[C@H](Cl)CCCl

atom x y z x0 y0 z0 Fx Fy Fz work
O1 1.119 1.553 -0.627 1.119 1.553 -0.627 -0.257 -0.090 0.210 0.000
C2 -0.030 1.245 -0.802 -0.030 1.245 -0.802 -0.561 -0.628 -0.174 0.000
O3 -0.755 1.638 -1.856 -0.755 1.638 -1.856 0.040 0.149 -0.109 0.000
C4 -0.890 0.316 0.087 -0.837 0.366 0.133 3.808 3.136 3.043 0.249
Cl5 -1.885 1.459 1.086 -1.885 1.459 1.086 -0.008 -0.332 -0.323 0.000
C6 0.037 -0.446 1.065 0.037 -0.446 1.065 -0.677 -0.251 -0.589 0.000
C7 0.921 -1.441 0.340 0.921 -1.441 0.340 0.046 -0.030 0.063 0.000
Cl8 -0.048 -2.638 -0.574 -0.048 -2.638 -0.574 0.000 -0.006 0.001 0.000
H9 -0.191 2.217 -2.383 -0.191 2.217 -2.383 -0.006 0.048 -0.044 0.000
H10 -1.502 -0.264 -0.450 -1.502 -0.264 -0.450 -2.268 -2.094 -1.936 0.000
H11 0.681 0.234 1.625 0.681 0.234 1.625 -0.178 0.162 -0.194 0.000
H12 -0.606 -0.968 1.771 -0.606 -0.968 1.771 0.051 -0.052 0.058 0.000
H13 1.576 -0.953 -0.376 1.576 -0.953 -0.376 -0.003 -0.001 0.000 0.000
H14 1.521 -2.005 1.046 1.521 -2.005 1.046 0.014 -0.011 -0.005 0.000

Sum of the work: 0.249 eV. Energy above the relaxed shape: 0.236 eV

# NC(=O)CC(=C=O)Oc1ccccc1

atom x y z x0 y0 z0 Fx Fy Fz work
N1 2.330 1.041 1.764 2.336 1.054 1.783 4.809 1.750 0.548 0.031
C2 2.412 1.880 0.743 2.348 1.883 0.713 -5.059 -0.897 -2.301 0.195
O3 3.291 2.535 0.319 3.317 2.542 0.391 3.018 1.338 0.014 0.044
C4 1.046 1.919 -0.112 1.066 1.930 -0.115 1.472 -0.686 -1.086 0.013
C5 -0.160 1.563 0.602 -0.196 1.574 0.601 -3.578 2.768 1.104 0.079
C6 -1.195 2.480 0.883 -1.132 2.457 0.908 3.793 -3.547 -0.898 0.149
O7 -1.999 3.214 1.240 -1.946 3.243 1.174 -1.214 1.166 0.345 -0.027
O8 -0.357 0.289 1.054 -0.378 0.277 1.080 0.252 -0.157 1.393 0.016
C9 -0.712 -0.671 0.163 -0.727 -0.684 0.146 0.770 -0.708 3.046 -0.027
C10 -0.644 -1.991 0.579 -0.621 -2.002 0.575 1.842 0.123 3.411 0.014
C11 -0.904 -2.989 -0.245 -0.964 -3.028 -0.292 -2.585 -4.029 -3.075 0.228
C12 -1.494 -2.769 -1.563 -1.405 -2.744 -1.583 1.385 1.053 -0.540 0.080
C13 -1.541 -1.442 -2.020 -1.507 -1.423 -1.994 0.821 -0.482 3.852 0.059
C14 -1.156 -0.413 -1.008 -1.171 -0.380 -1.133 -2.808 2.696 -8.995 0.628
H15 3.173 0.974 2.312 3.178 0.969 2.320 -0.183 -0.216 0.164 0.001
H16 1.582 0.531 2.002 1.538 0.482 1.993 -3.286 -1.933 0.700 0.117
H17 1.145 1.191 -1.005 1.208 1.255 -0.963 0.231 1.150 1.196 0.069
H18 0.957 2.934 -0.506 1.001 2.937 -0.524 0.186 -0.174 -0.046 0.004
H19 -0.255 -2.222 1.602 -0.279 -2.204 1.579 -0.415 0.374 -0.955 0.019
H20 -0.910 -4.103 0.012 -0.885 -4.054 0.040 0.444 1.892 0.202 0.055
H21 -1.667 -3.603 -2.280 -1.668 -3.545 -2.257 -0.019 0.628 0.929 0.029
H22 -1.849 -1.159 -2.992 -1.852 -1.191 -2.991 -0.266 0.252 -0.603 -0.004
H23 -1.258 0.682 -1.478 -1.261 0.648 -1.450 0.387 -2.360 1.599 0.062

Sum of the work: 1.835 eV. Energy above the relaxed shape: 1.850 eV

# CC(C)(C)/C=C/C=C/C=C\C#N

atom x y z x0 y0 z0 Fx Fy Fz work
C1 -0.246 -0.749 2.640 -0.261 -0.730 2.630 -0.001 0.865 -0.093 0.009
C2 0.354 0.580 2.309 0.333 0.607 2.208 -1.848 1.625 -4.947 0.291
C3 -0.562 1.737 2.803 -0.505 1.747 2.797 0.754 -0.670 -1.797 0.024
C4 1.751 0.759 2.726 1.767 0.719 2.738 0.646 -4.361 -1.142 0.086
C5 0.365 0.786 0.695 0.371 0.776 0.715 1.382 2.881 4.582 0.036
C6 -0.024 -0.059 -0.173 -0.050 -0.097 -0.213 -1.042 -3.150 -3.733 0.148
C7 0.083 0.123 -1.618 0.035 0.175 -1.631 -0.906 0.982 -0.317 0.049
C8 -0.384 -0.682 -2.606 -0.377 -0.680 -2.589 0.090 -1.967 1.137 0.008
C9 -0.234 -0.364 -4.019 -0.277 -0.369 -3.992 1.880 4.674 6.519 0.036
C10 -0.589 -1.054 -4.968 -0.667 -1.180 -4.996 -4.210 -9.002 -3.719 0.783
C11 -1.249 -2.529 -4.743 -1.234 -2.466 -4.751 5.482 13.156 -1.757 0.463
N12 -1.639 -3.525 -4.576 -1.695 -3.511 -4.550 -3.989 -9.962 1.583 0.063
H13 0.299 -1.551 2.244 0.322 -1.565 2.243 1.207 -1.155 -0.342 0.022
H14 -1.219 -0.881 2.227 -1.289 -0.836 2.281 -0.928 0.293 -0.089 0.037
H15 -0.281 -0.799 3.692 -0.267 -0.802 3.718 -0.213 -0.510 1.327 0.017
H16 -0.575 1.617 3.838 -0.504 1.692 3.886 -0.479 0.469 1.873 0.046
H17 -0.160 2.682 2.471 -0.103 2.718 2.506 0.471 0.393 0.385 0.027
H18 -1.548 1.736 2.341 -1.536 1.689 2.450 -0.128 -0.579 0.299 0.029
H19 2.222 1.614 2.504 2.215 1.671 2.449 1.221 3.359 -1.195 0.124
H20 1.745 0.679 3.734 1.773 0.659 3.826 0.375 -0.274 3.524 0.170
H21 2.438 -0.084 2.352 2.390 -0.083 2.343 -1.125 1.039 0.382 0.026
H22 0.758 1.773 0.381 0.790 1.720 0.372 -0.119 -0.598 0.166 0.013
H23 -0.436 -1.016 0.068 -0.474 -1.051 0.079 -0.164 -0.519 0.582 0.015
H24 0.381 1.138 -1.882 0.459 1.130 -1.925 0.358 -0.192 -0.295 0.021
H25 -0.790 -1.741 -2.348 -0.802 -1.639 -2.311 0.667 1.978 -0.449 0.089
H26 0.174 0.610 -4.225 0.148 0.592 -4.256 0.254 0.289 -0.070 -0.005
H27 -0.544 -0.916 -5.975 -0.563 -0.884 -6.028 0.367 0.940 -2.416 0.076

Sum of the work: 2.701 eV. Energy above the relaxed shape: 2.692 eV

# CO[C@H](O)CSC

atom x y z x0 y0 z0 Fx Fy Fz work
C1 0.556 2.115 0.831 0.556 2.115 0.831 0.004 -0.020 0.030 0.000
O2 -0.065 0.943 0.332 -0.065 0.943 0.332 0.015 0.022 -0.142 0.000
C3 0.319 -0.207 1.038 0.319 -0.207 1.038 -0.655 0.420 0.936 0.000
O4 1.672 -0.435 1.010 1.684 -0.473 0.922 0.980 -1.726 -3.746 0.203
C5 -0.532 -1.360 0.532 -0.532 -1.360 0.532 0.092 -0.042 -0.025 0.000
S6 -0.073 -1.940 -1.114 -0.073 -1.940 -1.114 0.086 0.040 0.027 0.000
C7 -0.877 -0.708 -2.158 -0.877 -0.708 -2.158 0.023 0.011 0.020 0.000
H8 1.638 2.066 0.718 1.638 2.066 0.718 -0.007 0.010 0.002 0.000
H9 0.315 2.256 1.889 0.315 2.256 1.889 0.000 -0.008 -0.018 0.000
H10 0.162 2.949 0.259 0.162 2.949 0.259 -0.011 0.013 -0.016 0.000
H11 0.143 -0.051 2.108 0.143 -0.051 2.108 -0.442 0.054 0.057 0.000
H12 1.810 -0.852 0.040 1.810 -0.852 0.040 -0.117 1.216 2.894 0.000
H13 -1.586 -1.086 0.545 -1.586 -1.086 0.545 0.031 0.016 -0.001 0.000
H14 -0.385 -2.215 1.191 -0.385 -2.215 1.191 0.003 0.010 -0.002 0.000
H15 -0.450 0.276 -1.996 -0.450 0.276 -1.996 -0.010 -0.005 0.004 0.000
H16 -0.715 -1.026 -3.184 -0.715 -1.026 -3.184 0.001 -0.006 -0.021 0.000
H17 -1.945 -0.689 -1.953 -1.945 -0.689 -1.953 0.004 -0.005 0.003 0.000

Sum of the work: 0.203 eV. Energy above the relaxed shape: 0.225 eV

# CC(=O)N[C@H]1C=C(c2ccc(C)cc2)C1

atom x y z x0 y0 z0 Fx Fy Fz work
C1 1.898 -0.954 5.211 1.895 -0.957 5.212 0.715 0.190 0.593 -0.001
C2 1.611 0.116 4.212 1.614 0.141 4.215 -0.206 1.787 -0.227 0.022
O3 1.318 1.262 4.566 1.323 1.273 4.560 0.130 -0.994 -0.295 -0.004
N4 1.730 -0.198 2.883 1.700 -0.214 2.905 0.393 -3.499 0.676 0.030
C5 1.343 0.671 1.841 1.365 0.714 1.854 1.410 2.665 0.633 0.077
C6 1.676 0.260 0.443 1.661 0.244 0.451 -2.214 -0.130 -0.228 0.017
C7 0.352 0.355 0.050 0.379 0.350 0.044 1.547 -0.167 0.302 0.020
C8 -0.337 0.187 -1.217 -0.321 0.182 -1.220 0.663 -0.397 -0.715 0.007
C9 -1.737 0.355 -1.276 -1.701 0.366 -1.281 2.755 -0.343 -0.379 0.049
C10 -2.363 0.179 -2.472 -2.387 0.209 -2.481 -4.489 1.326 2.011 0.065
C11 -1.729 -0.109 -3.585 -1.714 -0.137 -3.650 1.628 -1.700 -5.131 0.203
C12 -2.454 -0.277 -4.938 -2.446 -0.285 -4.952 0.698 0.012 -0.203 0.004
C13 -0.353 -0.335 -3.615 -0.329 -0.324 -3.585 1.973 0.532 3.029 0.072
C14 0.414 -0.186 -2.392 0.358 -0.165 -2.393 -4.387 0.519 -0.861 0.129
C15 -0.125 0.780 1.438 -0.132 0.792 1.402 -1.023 -0.742 -0.815 0.014
H16 2.501 -0.524 6.042 2.487 -0.544 6.022 -0.427 -0.326 -0.710 0.013
H17 2.403 -1.800 4.775 2.415 -1.805 4.772 0.332 -0.263 -0.110 0.003
H18 0.981 -1.320 5.631 0.949 -1.299 5.628 -0.531 -0.032 0.210 0.008
H19 1.845 -1.237 2.659 1.832 -1.180 2.666 -0.288 2.263 0.369 0.068
H20 1.763 1.697 2.122 1.771 1.687 2.124 -0.547 -1.199 -0.344 0.003
H21 2.589 -0.012 -0.037 2.587 -0.028 -0.037 0.428 -0.056 -0.233 0.000
H22 -2.228 0.665 -0.414 -2.241 0.634 -0.382 -0.930 0.337 1.309 0.022
H23 -3.485 0.359 -2.518 -3.458 0.354 -2.509 1.476 -0.323 0.057 0.021
H24 -3.506 -0.479 -4.791 -3.507 -0.460 -4.788 -0.252 0.097 0.006 0.001
H25 -2.041 -1.112 -5.561 -2.049 -1.117 -5.533 -0.196 0.615 0.778 0.010
H26 -2.335 0.631 -5.562 -2.346 0.615 -5.559 -0.189 -0.376 0.430 0.005
H27 0.219 -0.582 -4.487 0.212 -0.595 -4.483 -0.259 -0.112 -0.524 0.001
H28 1.448 -0.320 -2.391 1.430 -0.311 -2.366 1.414 -0.186 0.160 -0.012
H29 -0.803 0.059 1.927 -0.773 0.078 1.919 0.346 0.330 -0.106 0.009
H30 -0.575 1.768 1.434 -0.578 1.785 1.446 0.028 0.173 0.319 0.003

Sum of the work: 0.857 eV. Energy above the relaxed shape: 0.859 eV